**Heats of reaction, calculated (gas phase, 298.15 K, ±2 kJ/mol)**

reaction: reaction enthalpy (kJ/mol); Gibbs energy of reaction (kJ/mol)
CC=CCP(C)(C)=O + O → CC(O)CCP(C)(C)=O: -51; 4
CC=CCP(C)(C)=O + C → C=CCP(C)(C)=O + CC: 22; 19
CC=CCP(C)(C)=O + O → CCC(O)CP(C)(C)=O: -55; -4
CC=CCP(C)(C)=O + [H][H] → CCCCP(C)(C)=O: -113; -77
CSCOC(=O)C(C)N + C → CCN + CSCOC(C)=O: 23; 12
CSCOC(=O)C(C)N + OO → CC(N)C(=O)OCS(C)=O + O: -204; -197
CSCOC(=O)C(C)N + C → CC(C)N + CSCOC=O: 42; 33
CSCOC(=O)C(C)N + ClCl → CSCOC(=O)C(N)CCl + Cl: -114; -111